Conformers, calculated (gas phase, atoms numbered as in the SMILES, hydrogens last, from a machine-learned potential, ±0.004 eV)

C[C@@H]1[C@@H]([N+](=O)[O-])[C@@H]1[C@@](N)(C(=O)OC(N)=O)C(C)(C)C

conformer: shape, ΔE (eV)
1: C2-C3-N4-O5 30°; C3-C7-C8-N9 -46°; C7-C8-N9-H26 157°; C7-C8-C10-O11 -149°; C8-C10-O12-C13 176°; hydrogen bond N14-H···O11 1.91 Å, 0.000
2: C2-C3-N4-O5 31°; C3-C7-C8-N9 -44°; C7-C8-N9-H26 160°; C7-C8-C10-O11 30°; C8-C10-O12-C13 -179°; hydrogen bond N14-H···O11 1.89 Å, 0.011
3: C2-C3-N4-O5 -145°; C3-C7-C8-N9 -150°; C7-C8-N9-H26 60°; C7-C8-C10-O11 50°; C8-C10-O12-C13 -176°; hydrogen bond N14-H···O11 1.88 Å, 0.024
4: C2-C3-N4-O5 32°; C3-C7-C8-N9 -159°; C7-C8-N9-H26 48°; C7-C8-C10-O11 -133°; C8-C10-O12-C13 179°; hydrogen bond N14-H···O11 1.89 Å, 0.046
5: C2-C3-N4-O5 26°; C3-C7-C8-N9 -36°; C7-C8-N9-H26 76°; C7-C8-C10-O11 46°; C8-C10-O12-C13 -171°, 0.103

C[C@@H]1[C@@H]([N+](=O)[O-])[C@H]1[C@](N)(C(=O)OC(N)=O)C(C)(C)C

1: C2-C3-N4-O5 -157°; C3-C7-C8-N9 78°; C7-C8-N9-H26 -63°; C7-C8-C10-O11 157°; C8-C10-O12-C13 -170°; hydrogen bond N9-H···O6 2.13 Å; hydrogen bond N14-H···O5 2.15 Å, 0.000
2: C2-C3-N4-O5 -146°; C3-C7-C8-N9 81°; C7-C8-N9-H26 178°; C7-C8-C10-O11 -30°; C8-C10-O12-C13 -175°; hydrogen bond N9-H···O6 2.17 Å; hydrogen bond N14-H···O6 2.21 Å, 0.023
3: C2-C3-N4-O5 -38°; C3-C7-C8-N9 46°; C7-C8-N9-H26 -152°; C7-C8-C10-O11 151°; C8-C10-O12-C13 179°; hydrogen bond N14-H···O6 2.09 Å, 0.043
4: C2-C3-N4-O5 138°; C3-C7-C8-N9 47°; C7-C8-N9-H26 89°; C7-C8-C10-O11 150°; C8-C10-O12-C13 173°; hydrogen bond N14-H···O11 1.89 Å, 0.109
5: C2-C3-N4-O5 -22°; C3-C7-C8-N9 42°; C7-C8-N9-H26 -88°; C7-C8-C10-O11 129°; C8-C10-O12-C13 177°; hydrogen bond N14-H···O11 1.88 Å, 0.202

C[C@@H]1[C@@H]([N+](=O)[O-])CCO[C@@H]1P(C)C

1: C2-C3-N4-O5 127°; O9-C10-P11-C12 72°; C1 on C2 axial; N4 on C3 axial; P11 on C10 equatorial, 0.000
2: C2-C3-N4-O5 56°; O9-C10-P11-C12 144°; C1 on C2 equatorial; N4 on C3 equatorial; P11 on C10 axial, 0.017
3: C2-C3-N4-O5 128°; O9-C10-P11-C12 -160°; C1 on C2 axial; N4 on C3 axial; P11 on C10 equatorial, 0.167
4: C2-C3-N4-O5 58°; O9-C10-P11-C12 -49°; C1 on C2 equatorial; N4 on C3 equatorial; P11 on C10 axial, 0.170
5: C2-C3-N4-O5 66°; O9-C10-P11-C12 -38°, 0.177

C[C@@H]1[C@H]([N+](=O)[O-])CCO[C@H]1P(C)C

1: C2-C3-N4-O5 -66°; O9-C10-P11-C12 -53°; C1 on C2 equatorial; N4 on C3 axial; P11 on C10 equatorial, 0.000
2: C2-C3-N4-O5 105°; O9-C10-P11-C12 -47°; C1 on C2 equatorial; N4 on C3 axial; P11 on C10 equatorial, 0.071
3: C2-C3-N4-O5 72°; O9-C10-P11-C12 -56°, 0.141
4: C2-C3-N4-O5 72°; O9-C10-P11-C12 54°, 0.195
5: C2-C3-N4-O5 -65°; O9-C10-P11-C12 93°; C1 on C2 equatorial; N4 on C3 axial; P11 on C10 equatorial, 0.204

C[C@@H]1[C@@H]([N+](=O)[O-])CSC[C@@H]1S(N)(=O)=O

1: C2-C3-N4-O5 -4°; C9-C10-S11-N12 71°; C10-S11-N12-H25 104°; C1 on C2 axial; N4 on C3 axial; S11 on C10 equatorial, 0.000
2: C2-C3-N4-O5 58°; C9-C10-S11-N12 -87°; C10-S11-N12-H25 -144°; C1 on C2 equatorial; N4 on C3 equatorial; S11 on C10 axial, 0.040
3: C2-C3-N4-O5 175°; C9-C10-S11-N12 -177°; C10-S11-N12-H25 127°; C1 on C2 axial; N4 on C3 axial; S11 on C10 equatorial, 0.051
4: C2-C3-N4-O5 -121°; C9-C10-S11-N12 148°; C10-S11-N12-H25 -115°; C1 on C2 equatorial; N4 on C3 equatorial; S11 on C10 axial, 0.063
5: C2-C3-N4-O5 -4°; C9-C10-S11-N12 -49°; C10-S11-N12-H25 118°; C1 on C2 axial; N4 on C3 axial; S11 on C10 equatorial, 0.077

C[C@@H]1[C@H]([N+](=O)[O-])CSC[C@H]1S(N)(=O)=O

1: C2-C3-N4-O5 64°; C9-C10-S11-N12 82°; C10-S11-N12-H25 -93°; C1 on C2 axial; N4 on C3 equatorial; S11 on C10 axial, 0.000
2: C2-C3-N4-O5 61°; C9-C10-S11-N12 -160°; C10-S11-N12-H25 110°; C1 on C2 axial; N4 on C3 equatorial; S11 on C10 axial, 0.003
3: C2-C3-N4-O5 164°; C9-C10-S11-N12 -50°; C10-S11-N12-H25 -119°; C1 on C2 equatorial; N4 on C3 axial; S11 on C10 equatorial, 0.017
4: C2-C3-N4-O5 167°; C9-C10-S11-N12 -157°; C10-S11-N12-H25 115°; C1 on C2 equatorial; N4 on C3 axial; S11 on C10 equatorial, 0.024
5: C2-C3-N4-O5 60°; C9-C10-S11-N12 -44°; C10-S11-N12-H25 -119°; C1 on C2 axial; N4 on C3 equatorial; S11 on C10 axial, 0.055